# Computed interaction energies of C#C[C@@H]1CC1=O and methanethiol (CS), C···S (gas phase, molecules kept rigid in the shapes that they have in contact, zero with the same shapes far apart, ±0.4 kJ/mol)

{"distance_angstrom": 3.20, "interaction_energy_kj_per_mol": -8.4}
{"distance_angstrom": 3.40, "interaction_energy_kj_per_mol": -16.1}
{"distance_angstrom": 3.60, "interaction_energy_kj_per_mol": -17.7}
{"distance_angstrom": 3.80, "interaction_energy_kj_per_mol": -16.7}
{"distance_angstrom": 4.00, "interaction_energy_kj_per_mol": -14.6}
{"distance_angstrom": 4.30, "interaction_energy_kj_per_mol": -11.3}
{"distance_angstrom": 4.60, "interaction_energy_kj_per_mol": -8.5}
{"distance_angstrom": 5.10, "interaction_energy_kj_per_mol": -5.3}
{"distance_angstrom": 5.60, "interaction_energy_kj_per_mol": -3.4}
{"distance_angstrom": 6.60, "interaction_energy_kj_per_mol": -1.5}
{"distance_angstrom": 7.60, "interaction_energy_kj_per_mol": -0.8}
{"distance_angstrom": 9.60, "interaction_energy_kj_per_mol": -0.3}